Conformers of F[C@@H](CC1CCC1)c1ccncc1, calculated (isolated molecules, atoms numbered as in the SMILES, hydrogens last, machine-learned potential, ±0.1 kcal/mol)

conformer: shape | energy above the lowest (kcal/mol)
1: F1-C2-C3-C4 -63°; C2-C3-C4-C5 -69°; F1-C2-C8-C9 -21° | 0.00
2: F1-C2-C3-C4 -174°; C2-C3-C4-C5 171°; F1-C2-C8-C9 -36° | 0.12
3: F1-C2-C3-C4 64°; C2-C3-C4-C5 -175°; F1-C2-C8-C9 170° | 0.13
4: F1-C2-C3-C4 65°; C2-C3-C4-C5 -70°; F1-C2-C8-C9 169° | 0.28
5: F1-C2-C3-C4 -64°; C2-C3-C4-C5 -174°; F1-C2-C8-C9 162° | 0.82